**Isomers, computed (isolated molecules, 298.15 K)**

C15H27N7O (±1 kcal/mol)

isomer: relative enthalpy (kcal/mol)
- Nc1nnnn1C[C@H](CO)/N=C/N1CC[C@H]2CCCCC[C@@H]2C1: 0.0
- C[C@H](c1nnn[nH]1)[C@]12CCN[C@H]1[C@H]2N(O)CNC1CCCCC1: 56.4

C12H15NO2 (±0.2 kcal/mol)

- NC(=O)[C@H]1CC[C@@H](Oc2ccccc2)C1: 0.0
- NC(=O)[C@H]1CC[C@H](Oc2ccccc2)C1: 0.4